Reaction energies, calculated (gas phase, 298.15 K, ±3 kJ/mol):

reaction	heat of reaction (kJ/mol)
CCC1COC1=O + C = CC + CC1COC1=O	12
CCC1COC1=O + ClCl = CC(Cl)C1COC1=O + Cl	-130
COC(=O)C1COC1=O + ClCl = COC(=O)C1C(=O)OC1Cl + Cl	-122
COC(=O)C1COC1=O + C = CC1COC1=O + COC=O	25
COc1ccc(C2COC2=O)cc1 + O[N+](=O)[O-] = COc1ccc(C2COC2=O)cc1[N+](=O)[O-] + O	-102
COc1ccc(C2COC2=O)cc1 + ClCl = COc1ccc(C2COC2=O)cc1Cl + Cl	-114
CS(=O)C1COC1=O + ClCl = CS(=O)C1C(=O)OC1Cl + Cl	-121
CS(=O)C1COC1=O + ClCl = O=C1OCC1S(=O)CCl + Cl	-104
CSC1COC1=O + ClCl = CSC1(Cl)COC1=O + Cl	-113
CSC1COC1=O + OO = CS(=O)C1COC1=O + O	-213
C[Si](C)(C)C1COC1=O + ClCl = C[Si](C)(C)C1C(=O)OC1Cl + Cl	-129
C[Si](C)(C)C1COC1=O + ClCl = C[Si](C)(CCl)C1COC1=O + Cl	-106